Computed electron affinities of radicals (gas phase, 298.15 K, machine-learned potential, ±0.6 kcal/mol):

| radical | anion | electron affinity (kcal/mol) |
| --- | --- | --- |
| [CH2]C(=O)NC1CCSC1 | [CH2-]C(=O)NC1CCSC1 | 39.8 |
| CC(=O)[N]C1CCSC1 | CC(=O)[N-]C1CCSC1 | 68.7 |
| [CH2]C(=O)NC1CCc2nocc2CC1[N+](=O)[O-] | [CH2-]C(=O)NC1CCc2nocc2CC1[N+](=O)[O-] | 50.3 |
| CC(=O)[N]C1CCc2nocc2CC1[N+](=O)[O-] | CC(=O)[N-]C1CCc2nocc2CC1[N+](=O)[O-] | 81.3 |
| [CH2]C(=O)NC1CN(C)OC1(Cl)NC(C)=O | [CH2-]C(=O)NC1CN(C)OC1(Cl)NC(C)=O | 56.9 |
| CC(=O)[N]C1CN(C)OC1(Cl)NC(C)=O | CC(=O)[N-]C1CN(C)OC1(Cl)NC(C)=O | 83.9 |
| [CH2]C(=O)NC1(Cl)ON(C)CC1NC(C)=O | [CH2-]C(=O)NC1(Cl)ON(C)CC1NC(C)=O | 60.2 |
| [CH2]C(=O)NC1CNC(P(C)C)CC1S(=O)(=O)C(F)(F)c1nnno1 | [CH2-]C(=O)NC1CNC(P(C)C)CC1S(=O)(=O)C(F)(F)c1nnno1 | 51.1 |
| CC(=O)[N]C1CNC(P(C)C)CC1S(=O)(=O)C(F)(F)c1nnno1 | CC(=O)[N-]C1CNC(P(C)C)CC1S(=O)(=O)C(F)(F)c1nnno1 | 85.1 |
| CC(=O)NC1C[N]C(P(C)C)CC1S(=O)(=O)C(F)(F)c1nnno1 | CC(=O)NC1C[N-]C(P(C)C)CC1S(=O)(=O)C(F)(F)c1nnno1 | 49.7 |
| CC(=O)NC1CNC(P(C)C)C[C]1S(=O)(=O)C(F)(F)c1nnno1 | CC(=O)NC1CNC(P(C)C)C[C-]1S(=O)(=O)C(F)(F)c1nnno1 | 75.3 |